**Computed tautomers (gas phase, 298.15 K, from a machine-learned potential, ±1.5 kJ/mol)**

tautomer A	tautomer B	ΔH (A to B) (kJ/mol)	ΔG (A to B) (kJ/mol)
CC(=O)CC(C)O	CC(O)=CC(C)O	43.6	46.9
CC(=O)CC(C)O	C=C(O)CC(C)O	52.0	56.1
CC(=O)CC(O)B(O)O	CC(O)=CC(O)B(O)O	53.6	56.4
CC(=O)CC(O)B(O)O	C=C(O)CC(O)B(O)O	56.6	58.6